**Geometry and vibrations, computed (gas phase, Å, at the energy minimum)**

CC#CCC(=O)[C@@H](O)c1ccc(C)cc1, C13H14O2:

29
CC#CCC(=O)[C@@H](O)c1ccc(C)cc1 C13H14O2
C -0.027 1.057 -0.198
O -1.001 2.698 1.287
C 1.382 0.510 -2.569
O 0.507 1.605 3.103
H 3.134 0.608 -3.810
H 1.618 0.737 -4.691
H 0.976 -0.825 3.268
H -3.691 -2.481 1.473
C -0.745 1.333 1.106
C 0.959 1.931 -0.650
H 2.139 -0.826 -4.073
C 0.106 0.825 2.269
H -3.266 -3.317 2.965
C -0.715 -1.512 2.201
H -0.550 2.945 2.106
H -1.069 -0.775 -0.594
C -1.703 -2.196 2.105
C 0.459 -0.651 2.327
C -0.305 -0.089 -0.937
H 1.155 -0.855 1.509
H -2.685 -3.928 1.416
H 1.167 2.831 -0.088
C 0.395 -0.358 -2.108
H 0.166 -1.252 -2.674
H 2.414 2.346 -2.164
H -1.682 0.767 1.117
C 1.651 1.658 -1.822
C -2.899 -3.025 1.984
C 2.111 0.240 -3.855

Frequencies (harmonic, cm-1): 12, 20, 28, 40, 62, 66, 81, 157, 189, 204, 231, 296, 323, 352, 364, 368, 404, 413, 452, 472, 508, 556, 573, 648, 672, 728, 754, 792, 822, 854, 857, 885, 951, 971, 989, 1010, 1040, 1057, 1058, 1065, 1112, 1133, 1166, 1178, 1198, 1213, 1224, 1243, 1278, 1312, 1326, 1336, 1370, 1418, 1421, 1429, 1444, 1459, 1491, 1493, 1497, 1502, 1553, 1626, 1663, 1768, 2322, 3033, 3039, 3044, 3050, 3106, 3115, 3124, 3128, 3128, 3169, 3173, 3185, 3200, 3705
Zero-point energy: 6.428 eV
Entropy at 298.15 K (vibrations below 60 cm^-1 counted as 60): 536.0 J/(mol K)
Rotational constants (GHz): 0.791, 0.392, 0.300

CC(=O)[C@@H](N)O, C3H7NO2:

13
CC(=O)[C@@H](N)O C3H7NO2
H -0.249 0.695 1.905
H 0.597 -1.932 -0.780
H 1.547 -1.264 0.526
H -0.700 2.058 -0.723
H 2.137 -1.103 -1.152
N -0.739 -0.042 1.412
C 1.260 -1.109 -0.512
O -1.377 1.581 -0.221
C 0.535 0.196 -0.631
C -0.848 0.306 0.018
H -1.492 -0.445 -0.451
H -1.663 -0.099 1.819
O 0.991 1.159 -1.211

Frequencies (harmonic, cm-1): 40, 97, 251, 289, 351, 404, 454, 503, 583, 656, 781, 872, 982, 1020, 1106, 1140, 1206, 1241, 1292, 1390, 1402, 1466, 1478, 1486, 1676, 1773, 3029, 3057, 3131, 3170, 3505, 3593, 3698
Zero-point energy: 2.921 eV
Entropy at 298.15 K (vibrations below 60 cm^-1 counted as 60): 344.8 J/(mol K)
Rotational constants (GHz): 5.021, 3.297, 2.209

CC(=O)[C@@H](O)B(O)O, C3H7BO4:

15
CC(=O)[C@@H](O)B(O)O C3H7BO4
H 0.914 1.646 2.302
O 0.327 1.097 1.777
B 1.015 0.238 0.981
H -1.602 1.249 0.327
H -2.215 1.244 -1.357
C 0.234 -0.796 0.047
H 1.005 -1.538 -1.537
H -2.612 -0.074 -0.240
H -0.433 -1.399 0.676
O 2.365 0.218 0.967
O -0.361 -0.287 -2.170
C -0.640 -0.136 -0.997
H 2.652 -0.468 0.351
O 1.190 -1.629 -0.589
C -1.839 0.637 -0.539

Frequencies (harmonic, cm-1): 66, 67, 102, 172, 252, 299, 365, 408, 480, 508, 539, 579, 615, 650, 732, 801, 901, 984, 1024, 1034, 1070, 1115, 1184, 1238, 1293, 1385, 1406, 1407, 1470, 1479, 1492, 1757, 2997, 3051, 3130, 3172, 3671, 3760, 3854
Zero-point energy: 3.131 eV
Entropy at 298.15 K (vibrations below 60 cm^-1 counted as 60): 387.5 J/(mol K)
Rotational constants (GHz): 2.769, 1.703, 1.181

CC(=O)[C@@H](O)C#N, C4H5NO2:

12
CC(=O)[C@@H](O)C#N C4H5NO2
C -0.549 -0.625 -0.625
C 0.517 0.649 1.380
H -1.282 0.568 -1.898
H -1.158 -1.228 0.057
H 0.088 -0.104 2.040
C 0.712 -1.357 -0.850
C -0.237 0.705 0.090
H 0.501 1.624 1.855
N 1.719 -1.909 -0.982
O -0.625 1.722 -0.433
H 1.547 0.354 1.178
O -1.232 -0.397 -1.813

Frequencies (harmonic, cm-1): 46, 100, 140, 238, 294, 401, 412, 452, 550, 582, 658, 798, 959, 988, 1048, 1151, 1211, 1274, 1355, 1407, 1432, 1473, 1483, 1792, 2290, 3023, 3052, 3124, 3173, 3681
Zero-point energy: 2.392 eV
Entropy at 298.15 K (vibrations below 60 cm^-1 counted as 60): 359.6 J/(mol K)
Rotational constants (GHz): 3.671, 2.419, 1.619